Calculated reaction thermochemistry (isolated molecules, 298.15 K, machine-learned potential, ±3 kJ/mol):

reaction	type	ΔH (kJ/mol)	Gibbs energy of reaction (kJ/mol)
CCC(C)(C)c1nc(OCCC#N)no1 + water, O = CCC(C)(C)c1nc(OCCC(N)=O)no1	addition of water to the C≡N bond	-76.0	-29.8
CCC(C)(C)c1nc(OCCC#N)no1 + chlorine, ClCl = CC(C)(CCCl)c1nc(OCCC#N)no1 + hydrogen chloride, Cl	chlorination of a saturated carbon	-112.4	-107.3
OCCc1cccc(F)c1 + nitric acid, O[N+](=O)[O-] = O=[N+]([O-])c1cc(F)cc(CCO)c1 + water, O	nitration of the aromatic ring with nitric acid	-120.7	-115.0
OCCc1cccc(F)c1 + chlorine, ClCl = OCCc1cc(F)ccc1Cl + hydrogen chloride, Cl	chlorination of the aromatic ring	-120.4	-118.0
CC(=O)ON=COC(F)(F)F + methane, C = ethane, CC + O=CON=COC(F)(F)F	exchange of groups with methane	38.8	37.8
CC(=O)ON=COC(F)(F)F + hydrogen, [H][H] = CC(=O)ONCOC(F)(F)F	hydrogenation of the C=N bond	-100.4	-62.1